## Geometry, computed (gas phase, Å, at the energy minimum)

33
C10H16F2O4S
H -0.065 -3.117 0.459
C 1.064 2.243 0.490
C -0.597 2.134 -1.190
C -1.365 1.068 -0.421
S -1.737 -1.432 0.450
H 2.071 2.652 0.560
C -0.640 -0.290 -0.459
H -2.354 0.961 -0.869
H -0.420 0.153 2.374
H 0.915 -1.210 0.755
H -1.718 -3.699 0.779
H -0.647 1.947 -2.261
O -1.586 -1.176 1.863
H 0.374 2.920 1.001
H -1.226 -3.304 -0.896
O 0.062 0.986 2.273
C -0.622 -0.795 -1.881
C 0.994 0.874 1.218
H -1.050 3.109 -0.986
C 0.436 -1.192 -2.586
C -1.105 -3.055 0.152
H 2.576 1.402 2.618
C 2.341 0.623 1.894
F 3.343 0.564 0.972
C 0.736 -0.270 0.233
O -3.045 -1.358 -0.133
H 1.503 -0.180 -0.531
O 0.786 2.170 -0.889
H 0.310 -1.518 -3.608
F 2.336 -0.569 2.541
H 1.441 -1.198 -2.191
H -1.602 -0.815 -2.346
H -1.506 1.374 0.615
SMILES: C=C[C@]1(S(C)(=O)=O)CCOC[C@](O)(C(F)F)C1

46
C14H22FN5O3S
H -2.583 0.610 1.808
H 4.159 1.381 -0.317
C 0.311 -0.037 -1.688
C 0.963 1.336 -1.706
H -0.762 0.104 -1.770
H -0.611 -2.415 2.187
C 1.385 -0.456 0.689
C 2.847 -0.112 0.458
C 2.484 1.367 -1.629
H 2.860 0.577 -2.282
H -1.196 -0.394 2.517
H -3.207 -4.202 -0.708
H -0.154 2.566 2.059
H 2.703 2.029 0.399
C 3.083 1.225 -0.232
C 0.094 -2.354 1.359
C -0.787 2.508 -0.631
O -1.656 -2.280 -2.186
H 0.411 -3.363 1.099
H 0.601 -0.541 -2.610
H 0.855 0.434 1.031
C -2.792 -3.386 -0.121
C -0.561 -1.697 0.133
S -1.301 -2.944 -0.965
N -2.648 3.306 0.146
H 0.637 1.819 -2.627
H -1.583 3.563 2.419
C 0.650 -0.993 -0.547
H -2.545 -3.732 0.880
H -0.156 4.296 1.654
N 1.252 -1.510 1.703
C -1.809 -0.132 1.663
C -1.626 -0.680 0.462
H 3.316 -0.921 -0.106
N -1.348 3.077 0.443
O -0.477 -4.115 -0.995
H -2.252 -0.363 -0.365
N -1.679 2.372 -1.584
C -0.766 3.399 1.724
N -2.829 2.883 -1.056
F 1.465 -2.005 -1.071
H 2.823 2.315 -2.049
O 0.491 2.169 -0.607
H -3.475 -2.544 -0.095
H 3.327 -0.082 1.439
H 2.086 -2.081 1.674
SMILES: C=C[C@]1(S(C)(=O)=O)CN[C@H]2CCC[C@H](Oc3nnnn3C)C[C@@]21F